Conformers (computed, isolated molecules, atoms numbered as in the SMILES, hydrogens last, machine-learned potential, ±0.4 kJ/mol):

O=C(CS)[C@H](O)c1ccccc1

conformer: shape | ΔE (kJ/mol)
1: O1-C2-C3-S4 -98°; C2-C3-S4-H15 61°; O1-C2-C5-O6 5°; C2-C5-O6-H17 -1°; C2-C5-C7-C8 78°; hydrogen bond O6-H···O1 1.98 Å | 0.00
2: O1-C2-C3-S4 -28°; C2-C3-S4-H15 36°; O1-C2-C5-O6 -3°; C2-C5-O6-H17 7°; C2-C5-C7-C8 -102°; hydrogen bond O6-H···O1 1.99 Å | 3.08
3: O1-C2-C3-S4 26°; C2-C3-S4-H15 -35°; O1-C2-C5-O6 7°; C2-C5-O6-H17 -4°; C2-C5-C7-C8 -109°; hydrogen bond O6-H···O1 1.99 Å | 4.22
4: O1-C2-C3-S4 -121°; C2-C3-S4-H15 -84°; O1-C2-C5-O6 -3°; C2-C5-O6-H17 6°; C2-C5-C7-C8 -113°; hydrogen bond O6-H···O1 1.97 Å | 4.44

C=C(/C=C\c1ccc(C)cc1)CC#N

1: C1-C2-C3-C4 -180°; C3-C4-C5-C6 -90°; C1-C2-C12-C13 0° | 0.00
2: C1-C2-C3-C4 -159°; C3-C4-C5-C6 58°; C1-C2-C12-C13 -122° | 1.47
3: C1-C2-C3-C4 160°; C3-C4-C5-C6 -58°; C1-C2-C12-C13 122° | 1.61
4: C1-C2-C3-C4 -52°; C3-C4-C5-C6 147°; C1-C2-C12-C13 1° | 4.38
5: C1-C2-C3-C4 -49°; C3-C4-C5-C6 -47°; C1-C2-C12-C13 115° | 4.68

C[SiH2]CC(=O)O

1: C1-Si2-C3-C4 -62°; Si2-C3-C4-O5 6°; C3-C4-O6-H14 -179° | 0.00
2: C1-Si2-C3-C4 -180°; Si2-C3-C4-O5 -1°; C3-C4-O6-H14 180° | 3.23
3: C1-Si2-C3-C4 -64°; Si2-C3-C4-O5 5°; C3-C4-O6-H14 0° | 18.53
4: C1-Si2-C3-C4 -180°; Si2-C3-C4-O5 0°; C3-C4-O6-H14 0° | 22.57

CS(=O)(=O)[C@H]1CCC[C@H](C2CC2)O1

1: C1-S2-C5-C6 -179°; C8-C9-C10-C11 157° | 0.00
2: C1-S2-C5-C6 -73°; C8-C9-C10-C11 97°; S2 on C5 equatorial; C10 on C9 axial | 4.28
3: C1-S2-C5-C6 179°; C8-C9-C10-C11 -85° | 6.02
4: C1-S2-C5-C6 179°; C8-C9-C10-C11 -47° | 7.52

C[Si](C)(C)NC(=S)NCC#N

1: C1-Si2-N5-C6 63°; Si2-N5-C6-S7 0°; N5-C6-N8-C9 -177°; C6-N8-C9-C10 -177° | 0.00
2: C1-Si2-N5-C6 63°; Si2-N5-C6-S7 1°; N5-C6-N8-C9 171°; C6-N8-C9-C10 -86° | 1.10
3: C1-Si2-N5-C6 -64°; Si2-N5-C6-S7 -159°; N5-C6-N8-C9 176°; C6-N8-C9-C10 175° | 4.44
4: C1-Si2-N5-C6 180°; Si2-N5-C6-S7 1°; N5-C6-N8-C9 13°; C6-N8-C9-C10 -76° | 6.77
5: C1-Si2-N5-C6 180°; Si2-N5-C6-S7 164°; N5-C6-N8-C9 -172°; C6-N8-C9-C10 85° | 7.32

C#C[C@H]1CCC[C@H](SC)N1

1: C6-C7-S8-C9 -59°; C2 on C3 axial; S8 on C7 equatorial | 0.00
2: C6-C7-S8-C9 83°; C2 on C3 axial; S8 on C7 equatorial | 6.06
3: C6-C7-S8-C9 72°; C2 on C3 equatorial; S8 on C7 axial | 6.36
4: C6-C7-S8-C9 168°; C2 on C3 axial; S8 on C7 equatorial | 6.81
5: C6-C7-S8-C9 -63° | 26.43